Calculated isomers (gas phase, 298.15 K):

C7H7F3O5 (±0.7 kcal/mol)

isomer: enthalpy above the lowest of these (kcal/mol)
- O=C(O)CC(=O)CCC(=O)OC(F)(F)F: 0.0
- COC(=O)CC(=O)OC(=O)CC(F)(F)F: 8.4
- COC(=O)C(=O)CCC(=O)OC(F)(F)F: 16.8
- O=C(COC(F)(F)F)OC(=O)C[C@H]1CO1: 46.9

C5H9ClO2S (±0.19 kcal/mol)

- C[S@](=O)[C@@H](Cl)C[C@@H]1CO1: 1.4
- C[S@](=O)[C@H](Cl)C[C@@H]1CO1: 0.0
- C[S@](=O)[C@H](Cl)C[C@H]1CO1: 0.8
- C[S@](=O)[C@@H](Cl)C[C@H]1CO1: 0.9